Conformers (computed, isolated molecules, atoms numbered as in the SMILES, hydrogens last, machine-learned potential, ±0.4 kJ/mol)

C[Si](C)(C)O[C@H]1CC[C@H]2CN[C@@H]3CCOC[C@H]3[C@@]2(B(O)O)C1:

conformer: shape | relative energy (kJ/mol)
1: C1-Si2-O5-C6 -93°; Si2-O5-C6-C7 80°; C17-C18-B19-O20 99°; C18-B19-O20-H49 -176°; C18-B19-O21-H50 -3° | 0.0
2: C1-Si2-O5-C6 177°; Si2-O5-C6-C7 117°; C17-C18-B19-O20 97°; C18-B19-O20-H49 3°; C18-B19-O21-H50 -4° | 5.9
3: C1-Si2-O5-C6 -61°; Si2-O5-C6-C7 132°; C17-C18-B19-O20 -78°; C18-B19-O20-H49 176°; C18-B19-O21-H50 -175° | 6.9
4: C1-Si2-O5-C6 64°; Si2-O5-C6-C7 136°; C17-C18-B19-O20 -87°; C18-B19-O20-H49 -3°; C18-B19-O21-H50 -176° | 10.7

C[Si](C)(C)O[C@H]1CC[C@H]2CN[C@@H]3CCOC[C@@H]3[C@]2(B(O)O)C1:

1: C1-Si2-O5-C6 176°; Si2-O5-C6-C7 128°; C17-C18-B19-O20 -61°; C18-B19-O20-H49 -8°; C18-B19-O21-H50 -177° | 0.0
2: C1-Si2-O5-C6 156°; Si2-O5-C6-C7 66°; C17-C18-B19-O20 -57°; C18-B19-O20-H49 -177°; C18-B19-O21-H50 -175° | 11.6
3: C1-Si2-O5-C6 56°; Si2-O5-C6-C7 132°; C17-C18-B19-O20 -60°; C18-B19-O20-H49 175°; C18-B19-O21-H50 178° | 16.3
4: C1-Si2-O5-C6 -132°; Si2-O5-C6-C7 97°; C17-C18-B19-O20 114°; C18-B19-O20-H49 -177°; C18-B19-O21-H50 179° | 16.3

O=[N+]([O-])[C@H]1C[C@H]1/C=C\CF:

1: O1-N2-C4-C5 165°; C5-C6-C7-C8 -160°; C7-C8-C9-F10 124° | 0.0
2: O1-N2-C4-C5 -16°; C5-C6-C7-C8 -152°; C7-C8-C9-F10 -1° | 0.4
3: O1-N2-C4-C5 -15°; C5-C6-C7-C8 -147°; C7-C8-C9-F10 -123° | 1.3
4: O1-N2-C4-C5 -20°; C5-C6-C7-C8 -67°; C7-C8-C9-F10 127° | 6.6
5: O1-N2-C4-C5 161°; C5-C6-C7-C8 -68°; C7-C8-C9-F10 -46° | 8.4

O=[N+]([O-])[C@H]1C[C@@H]1/C=C/CF:

1: O1-N2-C4-C5 -32°; C5-C6-C7-C8 26°; C7-C8-C9-F10 123° | 0.0
2: O1-N2-C4-C5 148°; C5-C6-C7-C8 21°; C7-C8-C9-F10 -121° | 0.6
3: O1-N2-C4-C5 -33°; C5-C6-C7-C8 -94°; C7-C8-C9-F10 121° | 3.2

O=[N+]([O-])[C@H]1C[C@@H]1/C=C\CF:

1: O1-N2-C4-C5 148°; C5-C6-C7-C8 151°; C7-C8-C9-F10 -129° | 0.0
2: O1-N2-C4-C5 150°; C5-C6-C7-C8 149°; C7-C8-C9-F10 -8° | 2.9
3: O1-N2-C4-C5 -32°; C5-C6-C7-C8 46°; C7-C8-C9-F10 -102° | 3.2
4: O1-N2-C4-C5 153°; C5-C6-C7-C8 -114°; C7-C8-C9-F10 97° | 4.1
5: O1-N2-C4-C5 150°; C5-C6-C7-C8 49°; C7-C8-C9-F10 136° | 6.4

ONc1c(/N=N/c2cccnc2)ccc2cncc(C(F)(F)F)c12:

1: H25-O1-N2-C3 -120°; O1-N2-C3-C4 -97°; C3-C4-N5-N6 -174°; N5-N6-C7-C8 11°; C18-C19-C20-F21 -7°; hydrogen bond N2-H···N5 2.17 Å | 0.0
2: H25-O1-N2-C3 -121°; O1-N2-C3-C4 -96°; C3-C4-N5-N6 -175°; N5-N6-C7-C8 -163°; C18-C19-C20-F21 -125°; hydrogen bond N2-H···N5 2.17 Å | 3.1
3: H25-O1-N2-C3 -121°; O1-N2-C3-C4 -95°; C3-C4-N5-N6 172°; N5-N6-C7-C8 159°; C18-C19-C20-F21 -7°; hydrogen bond N2-H···N5 2.17 Å | 4.5